**Proton affinities (calculated, gas phase, 298.15 K, ±0.5 kcal/mol)**

COCC=CC=CC(F)(F)F

ion formed: atom; proton affinity (kcal/mol)
C[OH+]CC=CC=CC(F)(F)F: O; 193.3

COC1(F)CC(P(C)C)Cc2nnsc21

COC1(F)CC([PH+](C)C)Cc2nnsc21: P; 225.1
COC1(F)CC(P(C)C)Cc2[nH+]nsc21: N; 215.5
COC1(F)CC(P(C)C)Cc2n[nH+]sc21: N; 210.2
C[OH+]C1(F)CC(P(C)C)Cc2nnsc21: O; 184.2

CSc1cccc(C(=O)OCc2ccccc2)c1

CSc1cccc(C(=[OH+])OCc2ccccc2)c1: O; 208.7
C[SH+]c1cccc(C(=O)OCc2ccccc2)c1: S; 201.0
CSc1cccc(C(=O)[OH+]Cc2ccccc2)c1: O; 188.4

CS(=O)(=O)C(O)C(=O)OCc1ccccc1

CS(=O)(=O)C(O)C(=[OH+])OCc1ccccc1: O; 200.9
CS(=O)(=[OH+])C(O)C(=O)OCc1ccccc1: O; 199.2
CS(=O)(=O)C([OH2+])C(=O)OCc1ccccc1: O; 189.6
CS(=O)(=O)C(O)C(=O)[OH+]Cc1ccccc1: O; 186.0

CN(C)C(N)C(=O)NCC#N

C[NH+](C)C(N)C(=O)NCC#N: N; 225.8
CN(C)C([NH3+])C(=O)NCC#N: N; 219.0
CN(C)C(N)C(=[OH+])NCC#N: O; 214.1

C=CC1CCCC1=O

C=CC1CCCC1=[OH+]: O; 202.0

FC(F)CSC[SiH3]

FC(F)C[SH+]C[SiH3]: S; 195.6

CSCCc1cccc(N(C)C)c1

CSCCc1cccc([NH+](C)C)c1: N; 228.3
C[SH+]CCc1cccc(N(C)C)c1: S; 212.5

O=CC1CC(=O)N(Br)C1

O=CC1CC(=[OH+])N(Br)C1: O; 207.6
O=C1CC(C=[OH+])CN1Br: O; 187.2